**Dissociation curves (computed, gas phase, molecules kept rigid in the shapes that they have in contact, zero with the same shapes far apart, from a machine-learned potential, ±0.4 kJ/mol)**

CN(C)C and OC=O, N···H

distance (Å): energy (kJ/mol)
1.26: -17
1.46: -58
1.66: -67
1.86: -62
2.06: -53
2.36: -39
2.66: -28
3.16: -15
3.66: -9
4.66: -3
5.66: -1
7.66: 0

CCO[SiH3] and C#N, O···H

1.64: -9
1.84: -20
2.04: -23
2.24: -21
2.44: -19
2.74: -15
3.04: -11
3.54: -7
4.04: -5
5.04: -2
6.04: -1
8.04: -1

NC(=S)CS and Cc1ccccc1, S···C

3.17: -13
3.37: -24
3.57: -27
3.77: -25
3.97: -22
4.27: -17
4.57: -13
5.07: -7
5.57: -4
6.57: -2
7.57: -1
9.57: 0

C#CCC(C)=S and Oc1ccccc1, S···H

1.99: -16
2.19: -27
2.39: -29
2.59: -28
2.79: -25
3.09: -19
3.39: -15
3.89: -9
4.39: -6
5.39: -2
6.39: -1
8.39: 0

CSC/C=N/O and CO, H···O

1.52: -10
1.72: -32
1.92: -36
2.12: -34
2.32: -29
2.62: -21
2.92: -15
3.42: -8
3.92: -5
4.92: -2
5.92: -1
7.92: 0

COC and O=C=O, O···C

2.26: -4
2.46: -15
2.66: -17
2.86: -16
3.06: -14
3.36: -10
3.66: -7
4.16: -4
4.66: -2
5.66: -1
6.66: 0
8.66: 0